Geometry of C=C[C@@H](S/C=C/S(C)(=O)=O)c1ccccc1, C12H14O2S2, calculated (isolated molecules, Å, at the energy minimum)

30
C=C[C@@H](S/C=C/S(C)(=O)=O)c1ccccc1
H -1.397 0.493 -3.065
O -1.507 -0.631 3.996
O 0.332 0.263 5.414
C 2.341 -0.157 -3.766
H -0.779 -0.417 1.744
C -0.033 0.369 1.772
S 0.789 0.725 0.290
H -2.344 2.018 4.004
C 0.473 -0.145 -2.234
H 1.916 0.461 -5.778
C 1.824 -0.376 -2.495
C 0.222 0.975 2.937
C 1.513 0.293 -4.789
H -0.990 2.691 4.972
H -2.011 -2.124 0.055
H 0.972 1.739 3.088
H -1.153 -0.097 -0.855
C 0.020 -1.818 -0.422
H -2.143 1.553 5.720
H 1.015 -2.245 -0.454
C 0.167 0.526 -4.535
H 3.389 -0.338 -3.956
C -0.349 0.310 -3.262
S -0.629 0.442 4.365
C -1.631 1.830 4.800
C -1.012 -2.540 0.011
H -0.886 -3.563 0.331
H 2.475 -0.718 -1.701
H -0.481 0.878 -5.325
C -0.105 -0.396 -0.863

Rotational constants (GHz): 1.213, 0.163, 0.158